Conformers (computed, gas phase, atoms numbered as in the SMILES, hydrogens last, machine-learned potential, ±0.1 kcal/mol):

CCc1cnc(C=O)nc1

conformer,shape,energy above the lowest (kcal/mol)
1,C1-C2-C3-C4 -89°; N5-C6-C7-O8 -179°,0.00
2,C1-C2-C3-C4 -1°; N5-C6-C7-O8 -180°,0.73

18
CCc1cnc(C=O)nc1 conformer 1, 0.00 kcal/mol
C -2.1560 -1.4083 -0.9862
C -1.1794 -0.3883 -1.5703
C -0.1701 0.0604 -0.5569
C -0.3879 1.1477 0.2801
N 0.4899 1.5320 1.2078
C 1.6063 0.8078 1.2920
C 2.5710 1.2726 2.3422
O 3.6345 0.7536 2.5609
N 1.9340 -0.2490 0.5489
C 1.0389 -0.6082 -0.3659
H -1.6251 -2.2910 -0.6318
H -2.6977 -0.9837 -0.1419
H -2.8810 -1.7229 -1.7346
H -1.7281 0.4789 -1.9393
H -0.6599 -0.8233 -2.4251
H -1.2953 1.7354 0.1990
H 2.2102 2.1487 2.9038
H 1.2955 -1.4625 -0.9828

18
CCc1cnc(C=O)nc1 conformer 2, 0.73 kcal/mol
C -1.6844 -2.2535 -0.3053
C -1.8089 -0.7886 0.0826
C -0.5181 -0.0153 0.0761
C 0.7195 -0.5586 -0.2370
N 1.8460 0.1635 -0.2306
C 1.7215 1.4460 0.0973
C 3.0067 2.2185 0.0970
O 3.0929 3.3872 0.3710
N 0.5931 2.0863 0.4143
C -0.5068 1.3459 0.3965
H -1.0290 -2.7920 0.3784
H -1.2879 -2.3663 -1.3139
H -2.6608 -2.7322 -0.2755
H -2.2482 -0.7102 1.0795
H -2.5082 -0.2892 -0.5914
H 0.8258 -1.6013 -0.5039
H 3.8794 1.6069 -0.1817
H -1.4327 1.8529 0.6464

CC(=O)N[C@H]1CCC[C@@H](C(=O)O)O1

conformer,shape,energy above the lowest (kcal/mol)
1,C1-C2-N4-C5 174°; C2-N4-C5-C6 157°; C8-C9-C10-O11 -46°; C9-C10-O12-H26 -2°; N4 on C5 equatorial; C10 on C9 equatorial; hydrogen bond O12-H···O13 1.91 Å,0.00
2,C1-C2-N4-C5 -16°; C2-N4-C5-C6 166°; C8-C9-C10-O11 -57°; C9-C10-O12-H26 0°; N4 on C5 equatorial; C10 on C9 equatorial; hydrogen bond O12-H···O13 1.91 Å,1.30
3,C1-C2-N4-C5 175°; C2-N4-C5-C6 84°; C8-C9-C10-O11 110°; C9-C10-O12-H26 178°; N4 on C5 equatorial; C10 on C9 equatorial,2.39
4,C1-C2-N4-C5 176°; C2-N4-C5-C6 83°; C8-C9-C10-O11 -73°; C9-C10-O12-H26 -178°; N4 on C5 equatorial; C10 on C9 equatorial,2.71
5,C1-C2-N4-C5 -17°; C2-N4-C5-C6 172°; C8-C9-C10-O11 -10°; C9-C10-O12-H26 180°; N4 on C5 equatorial; C10 on C9 equatorial,2.86

C=CN1CC[C@H](C(C)C)C1

conformer,shape,energy above the lowest (kcal/mol)
1,C1-C2-N3-C4 -160°; C5-C6-C7-C8 -179°,0.00
2,C1-C2-N3-C4 11°; C5-C6-C7-C8 61°,0.16
3,C1-C2-N3-C4 -157°; C5-C6-C7-C8 71°,1.41
4,C1-C2-N3-C4 -158°; C5-C6-C7-C8 178°,1.48
5,C1-C2-N3-C4 11°; C5-C6-C7-C8 -56°,1.77

C=Cc1cc([C@H]2CO2)no1

conformer,shape,energy above the lowest (kcal/mol)
1,C1-C2-C3-C4 -179°; C4-C5-C6-C7 -40°,0.00
2,C1-C2-C3-C4 1°; C4-C5-C6-C7 -42°,0.78

17
C=Cc1cc([C@H]2CO2)no1 conformer 1, 0.00 kcal/mol
C 0.9465 3.5480 0.2029
C 1.2233 2.2651 0.4522
C 0.3156 1.1707 0.1718
C 0.4211 -0.1705 0.3689
C -0.8147 -0.6767 -0.1105
C -1.2687 -2.0763 -0.1656
C -0.3417 -3.1413 -0.5535
O -0.6954 -2.9438 0.8148
N -1.5952 0.2771 -0.5519
O -0.8796 1.4574 -0.3816
H 0.0034 3.8433 -0.2328
H 1.6641 4.3196 0.4351
H 2.1695 1.9773 0.8894
H 1.2344 -0.7150 0.8120
H -2.3276 -2.2126 -0.3418
H 0.6787 -2.8797 -0.8042
H -0.7336 -4.0428 -1.0053

17
C=Cc1cc([C@H]2CO2)no1 conformer 2, 0.78 kcal/mol
C -1.7018 2.0695 -2.0257
C -2.0964 1.4798 -0.8946
C -1.2308 0.6561 -0.0709
C 0.0721 0.2697 -0.1403
C 0.2431 -0.5291 1.0170
C 1.4537 -1.2396 1.4634
C 2.2862 -1.9632 0.5002
O 2.6901 -0.6905 1.0039
N -0.8563 -0.6124 1.7256
O -1.8001 0.1341 1.0354
H -0.6929 1.9620 -2.3987
H -2.3853 2.6744 -2.6010
H -3.1090 1.5960 -0.5328
H 0.8105 0.5285 -0.8760
H 1.4457 -1.5634 2.4958
H 2.8789 -2.8017 0.8407
H 1.9925 -1.9701 -0.5418